Geometry of CC(=O)Nc1cccc(/C=C/CS)c1, C11H13NOS (computed, gas phase, Å, at the energy minimum):

Rotational constants (GHz): 1.277, 0.220, 0.192

27
CC(=O)Nc1cccc(/C=C/CS)c1
H 2.9470 0.7796 2.1194
C 1.9072 0.6871 -0.4366
H 3.3548 -2.2230 3.3804
H 0.2790 -0.7138 2.2481
S 3.7248 -1.2658 4.2381
C -4.2058 -0.4326 -2.5518
H -4.2427 -1.4346 -2.9771
C 2.2746 -0.1957 3.9651
H 0.1908 1.0799 -3.3340
C 0.3825 0.8307 -2.2978
C -3.0524 -0.3643 -1.5787
H -1.1912 -0.3884 0.4412
H -1.9597 0.4666 -3.0652
C -0.3943 0.0018 -0.1699
H -5.1271 -0.2640 -2.0034
H 2.9042 0.8110 -0.0394
C 0.8806 0.1915 0.3713
C 1.6507 1.0058 -1.7621
C 1.0810 -0.1462 1.7862
H 1.3778 -0.6908 4.3305
C 2.1321 0.2006 2.5376
H 2.4444 1.3881 -2.3881
H 2.4671 0.6707 4.5983
H -4.1246 0.2885 -3.3627
O -3.1488 -0.7745 -0.4391
N -1.9061 0.1688 -2.1074
C -0.6461 0.3234 -1.5028